# Geometry and vibrations, computed (isolated molecules, Å, at the energy minimum)

## CO/C(CCF)=N/C[SiH3], C5H12FNOSi

Frequencies (harmonic, cm-1): 39, 56, 81, 100, 145, 151, 199, 220, 259, 325, 361, 440, 474, 516, 564, 639, 688, 759, 786, 874, 879, 941, 961, 968, 997, 1012, 1089, 1096, 1122, 1186, 1220, 1227, 1232, 1251, 1277, 1326, 1381, 1424, 1463, 1479, 1490, 1502, 1510, 1523, 1737, 2239, 2245, 2266, 3030, 3056, 3068, 3075, 3081, 3124, 3134, 3139, 3168
Zero-point energy: 440 kJ/mol
Entropy at 298.15 K (vibrations below 60 cm^-1 counted as 60): 444.5 J/(mol K)
Rotational constants (GHz): 1.463, 0.931, 0.664

21
CO/C(CCF)=N/C[SiH3]
C -1.8364 -1.8457 -1.1707
O -1.7698 -0.4861 -0.7481
C -0.5962 -0.1072 -0.1901
C -0.6885 1.3269 0.2528
C -1.4727 1.4714 1.5384
F -0.7918 0.8392 2.5714
N 0.3641 -0.9254 -0.0927
C 1.6145 -0.5171 0.5267
Si 2.8083 0.0686 -0.8024
H -2.8342 -1.9742 -1.5761
H -1.6704 -2.5152 -0.3296
H -1.0830 -2.0469 -1.9287
H 0.3017 1.7587 0.3761
H -1.2084 1.8855 -0.5261
H -2.4531 1.0065 1.4551
H -1.5827 2.5190 1.8122
H 1.4932 0.2408 1.3054
H 2.0475 -1.3930 1.0115
H 4.1168 0.4146 -0.2093
H 2.2485 1.2677 -1.4623
H 2.9926 -0.9881 -1.8136

## C/N=C(\CN(C)C)[S@](C)=O, C6H14N2OS

Frequencies (harmonic, cm-1): 51, 74, 76, 116, 157, 173, 211, 240, 262, 271, 281, 295, 331, 369, 389, 420, 434, 479, 612, 688, 720, 869, 924, 955, 979, 1039, 1058, 1071, 1104, 1122, 1123, 1126, 1164, 1196, 1232, 1304, 1307, 1317, 1402, 1437, 1443, 1458, 1466, 1473, 1482, 1493, 1498, 1503, 1508, 1512, 1518, 1725, 2938, 2947, 2966, 3037, 3044, 3077, 3083, 3092, 3115, 3122, 3124, 3133, 3155, 3162
Zero-point energy: 535 kJ/mol
Entropy at 298.15 K (vibrations below 60 cm^-1 counted as 60): 461.5 J/(mol K)
Rotational constants (GHz): 1.252, 1.008, 0.708

24
C/N=C(\CN(C)C)[S@](C)=O
C -0.1371 -1.4204 2.4487
N 0.5271 -0.1677 2.1382
C 0.8998 0.1079 0.9628
C 0.8210 -0.6536 -0.3327
N -0.2763 -0.1394 -1.1410
C -0.0974 -0.5132 -2.5330
C -1.5601 -0.5957 -0.6431
S 1.7251 1.7342 0.8189
C 0.2004 2.6702 0.6093
O 2.4327 1.7581 -0.4856
H -0.2690 -2.0933 1.6014
H -1.1129 -1.1890 2.8734
H 0.4394 -1.9234 3.2224
H 1.7497 -0.4547 -0.8679
H 0.7446 -1.7360 -0.1568
H -0.9069 -0.0912 -3.1262
H 0.8454 -0.1095 -2.8954
H -0.0971 -1.6046 -2.6763
H -1.6544 -1.6929 -0.6727
H -1.7008 -0.2668 0.3859
H -2.3560 -0.1668 -1.2496
H 0.4882 3.7142 0.5118
H -0.4123 2.5253 1.4970
H -0.2929 2.3081 -0.2896

## N#CC[C@@H]1CC[C@@H](OC(F)(F)F)CC1, C9H12F3NO

Frequencies (harmonic, cm-1): 31, 43, 62, 80, 117, 172, 221, 253, 262, 292, 319, 370, 402, 439, 444, 454, 492, 522, 630, 642, 678, 697, 792, 802, 864, 881, 890, 925, 931, 984, 1011, 1042, 1071, 1079, 1095, 1128, 1154, 1172, 1181, 1236, 1251, 1270, 1282, 1295, 1321, 1328, 1345, 1348, 1362, 1371, 1399, 1402, 1417, 1434, 1478, 1491, 1497, 1504, 1514, 2296, 3018, 3025, 3031, 3040, 3042, 3059, 3062, 3077, 3082, 3103, 3105, 3112
Zero-point energy: 546 kJ/mol
Entropy at 298.15 K (vibrations below 60 cm^-1 counted as 60): 478.0 J/(mol K)
Rotational constants (GHz): 1.625, 0.296, 0.292

26
N#CC[C@@H]1CC[C@@H](OC(F)(F)F)CC1
N 1.8778 -1.3687 3.4145
C 1.8602 -0.3280 2.9109
C 1.8127 0.9724 2.2400
C 0.9757 0.9329 0.9562
C -0.4820 0.5858 1.2429
C -1.3120 0.5729 -0.0375
C -0.7152 -0.3946 -1.0413
O -1.4419 -0.3080 -2.2929
C -2.3285 -1.2773 -2.5173
F -3.2620 -1.3638 -1.5577
F -2.9375 -1.0343 -3.6644
F -1.7614 -2.4894 -2.5953
C 0.7294 -0.0601 -1.3483
C 1.5591 -0.0355 -0.0685
H 2.8359 1.2756 2.0165
H 1.3995 1.6997 2.9392
H 1.0116 1.9430 0.5357
H -0.5265 -0.3985 1.7190
H -0.9076 1.2985 1.9514
H -2.3433 0.2978 0.1767
H -1.3229 1.5676 -0.4899
H -0.7850 -1.4179 -0.6660
H 0.7557 0.9178 -1.8353
H 1.1302 -0.7872 -2.0538
H 1.5885 -1.0383 0.3682
H 2.5895 0.2373 -0.3028